# Bonds broken and formed (computed, gas phase, 298.15 K, bond dissociation enthalpies in kJ/mol, ±2 kJ/mol)

O=CCOC(=O)OCC1CC1 + C (methane) -> CC(=O)OCC1CC1 + O=CCO
Broken: C-O in O=CCOC(=O)OCC1CC1 426.4, C-H in C (methane) 438.0
Formed: C-C in CC(=O)OCC1CC1 392.8, O-H in O=CCO 454.2
ΔH = 864.4 - 847.0 = 17.4 kJ/mol